**Reaction thermochemistry (computed, isolated molecules, 298.15 K, ±0.6 kcal/mol)**

reaction	type	ΔH (kcal/mol)	Gibbs energy of reaction (kcal/mol)	log10 K
CCCCCCCS + methane, C ⇌ CCCCCCC + methanethiol, CS	exchange of groups with methane	3.5	1.8	-1.3
CN(C)CCCCCBr + chlorine, ClCl ⇌ CN(C)CC(Cl)CCCBr + hydrogen chloride, Cl	chlorination of a saturated carbon	-30.6	-30.3	22.2